Vibrations, computed (isolated molecules, harmonic)

CCC(=O)/C=C\[C@@H](O)OC(C)=O, C8H12O4

Frequencies (harmonic, cm-1): 18, 46, 62, 72, 92, 129, 145, 170, 212, 218, 280, 335, 342, 405, 434, 504, 551, 576, 593, 626, 679, 721, 746, 824, 858, 944, 972, 1006, 1012, 1038, 1057, 1070, 1076, 1093, 1142, 1152, 1221, 1285, 1291, 1293, 1376, 1390, 1414, 1418, 1424, 1462, 1479, 1484, 1487, 1501, 1508, 1691, 1754, 1781, 3026, 3057, 3061, 3068, 3122, 3135, 3138, 3144, 3168, 3183, 3189, 3788
Zero-point energy: 511.6 kJ/mol
Entropy at 298.15 K (vibrations below 60 cm^-1 counted as 60): 487.3 J/(mol K)
Rotational constants (GHz): 1.509, 0.513, 0.427

CCC(=O)/C=C/[C@@H](O)Oc1ccccc1, C12H14O3

Frequencies (harmonic, cm-1): 30, 40, 44, 71, 79, 142, 145, 165, 218, 237, 240, 276, 305, 341, 387, 419, 502, 511, 525, 546, 604, 625, 634, 703, 714, 767, 785, 796, 835, 838, 882, 909, 979, 982, 998, 1014, 1016, 1019, 1045, 1063, 1096, 1101, 1105, 1153, 1171, 1198, 1219, 1254, 1261, 1290, 1309, 1317, 1324, 1360, 1373, 1395, 1423, 1446, 1470, 1493, 1501, 1508, 1532, 1639, 1651, 1700, 1742, 3036, 3045, 3057, 3073, 3135, 3140, 3185, 3185, 3190, 3192, 3205, 3212, 3227, 3804
Zero-point energy: 623.0 kJ/mol
Entropy at 298.15 K (vibrations below 60 cm^-1 counted as 60): 513.6 J/(mol K)
Rotational constants (GHz): 1.837, 0.207, 0.190

CCC(=O)/C=C/[C@@H](O)c1ccc(F)cc1, C12H13FO2

Frequencies (harmonic, cm-1): 22, 25, 43, 65, 111, 120, 146, 199, 214, 238, 245, 282, 299, 318, 394, 421, 422, 452, 525, 554, 560, 621, 644, 705, 738, 758, 810, 833, 847, 854, 893, 899, 953, 965, 982, 1014, 1018, 1034, 1060, 1093, 1109, 1135, 1155, 1175, 1217, 1224, 1266, 1280, 1284, 1313, 1321, 1329, 1367, 1393, 1411, 1422, 1451, 1462, 1500, 1508, 1550, 1646, 1657, 1691, 1757, 2991, 3025, 3055, 3059, 3133, 3137, 3169, 3179, 3192, 3195, 3216, 3217, 3841
Zero-point energy: 588.6 kJ/mol
Entropy at 298.15 K (vibrations below 60 cm^-1 counted as 60): 513.4 J/(mol K)
Rotational constants (GHz): 1.298, 0.226, 0.213

CCC(=O)/C=C/[C@@H](O)c1cccs1, C10H12O2S

Frequencies (harmonic, cm-1): 24, 26, 51, 67, 114, 136, 158, 216, 218, 237, 267, 292, 324, 364, 434, 528, 549, 593, 614, 656, 678, 710, 718, 763, 801, 849, 862, 882, 899, 918, 955, 1013, 1018, 1058, 1060, 1093, 1100, 1130, 1153, 1190, 1223, 1248, 1284, 1300, 1326, 1335, 1391, 1395, 1416, 1422, 1462, 1477, 1501, 1508, 1575, 1692, 1757, 2990, 3026, 3055, 3060, 3133, 3136, 3172, 3198, 3206, 3226, 3253, 3838
Zero-point energy: 522.3 kJ/mol
Entropy at 298.15 K (vibrations below 60 cm^-1 counted as 60): 492.6 J/(mol K)
Rotational constants (GHz): 1.601, 0.301, 0.285

CCC(=O)/C=C/[C@@H](O)c1ccncc1, C11H13NO2

Frequencies (harmonic, cm-1): 18, 26, 49, 67, 114, 138, 155, 215, 230, 238, 262, 296, 314, 358, 382, 428, 531, 575, 591, 643, 674, 704, 760, 780, 830, 835, 888, 895, 899, 959, 982, 1005, 1007, 1014, 1019, 1060, 1089, 1093, 1102, 1137, 1155, 1216, 1228, 1242, 1253, 1285, 1294, 1325, 1336, 1381, 1394, 1411, 1423, 1445, 1462, 1501, 1508, 1528, 1615, 1645, 1693, 1758, 2995, 3025, 3056, 3059, 3133, 3138, 3170, 3171, 3178, 3189, 3196, 3202, 3840
Zero-point energy: 579.0 kJ/mol
Entropy at 298.15 K (vibrations below 60 cm^-1 counted as 60): 495.9 J/(mol K)
Rotational constants (GHz): 1.562, 0.280, 0.267

CCC(=O)/C=C\[C@@H](O)c1ccncc1, C11H13NO2

Frequencies (harmonic, cm-1): 25, 31, 68, 82, 99, 140, 192, 213, 235, 271, 308, 345, 384, 403, 438, 507, 531, 593, 620, 637, 676, 704, 752, 754, 805, 825, 853, 895, 906, 982, 999, 1007, 1008, 1008, 1034, 1068, 1090, 1093, 1098, 1124, 1158, 1228, 1234, 1240, 1248, 1281, 1286, 1328, 1363, 1382, 1424, 1430, 1442, 1455, 1460, 1502, 1508, 1533, 1611, 1651, 1660, 1734, 3002, 3028, 3057, 3062, 3136, 3138, 3157, 3166, 3173, 3178, 3183, 3228, 3723
Zero-point energy: 581.3 kJ/mol
Entropy at 298.15 K (vibrations below 60 cm^-1 counted as 60): 483.9 J/(mol K)
Rotational constants (GHz): 2.230, 0.282, 0.265